Reaction enthalpies from bond strengths, computed (isolated molecules, 298.15 K, bond dissociation enthalpies in kJ/mol, machine-learned potential, ±2 kJ/mol)

C=C(C)C=C=CCC#N + chlorine, ClCl -> N#CCCl + C=C(C)C=C=CCl: ΔH -54.5 kJ/mol
  broken: C-C in C=C(C)C=C=CCC#N 273.8, Cl-Cl in chlorine, ClCl 242.0
  formed: C-Cl in N#CCCl 297.3, C-Cl in C=C(C)C=C=CCl 273.0

CC(C)(C)c1cc(C#N)n[nH]1 + bromine, BrBr -> CC(C)(C)Br + N#Cc1cc(Br)[nH]n1: ΔH -6.2 kJ/mol
  broken: C-C in CC(C)(C)c1cc(C#N)n[nH]1 457.1, Br-Br in bromine, BrBr 192.5
  formed: C-Br in CC(C)(C)Br 297.3, C-Br in N#Cc1cc(Br)[nH]n1 358.5

OCCBCc1ccccc1 + chloromethane, CCl -> toluene, Cc1ccccc1 + OCCBCCl: ΔH -1.8 kJ/mol
  broken: C-C in OCCBCc1ccccc1 402.6, C-Cl in chloromethane, CCl 349.7
  formed: C-C in toluene, Cc1ccccc1 431.1, C-Cl in OCCBCCl 323.0